Reaction energies, calculated (isolated molecules, 298.15 K, ±3 kJ/mol)

| reaction | type | heat of reaction (kJ/mol) |
| --- | --- | --- |
| O=C(O)OCCl + chlorine, ClCl → O=C(O)OC(Cl)Cl + hydrogen chloride, Cl | chlorination of a saturated carbon | -102.6 |
| O=C(O)OCCl + water, O → O=C(O)O + OCCl | hydrolysis of the C(=O)-O bond | 0.0 |
| O=C(O)OCCl + methylamine, CN → CNC(=O)OCCl + water, O | condensation of the acid with methylamine | -36.3 |
| O=C(O)OCCl + methanol, CO → COC(=O)OCCl + water, O | esterification with methanol | -21.2 |
| O=C(O)OCCl + water, O → O=C(O)OCO + hydrogen chloride, Cl | exchange of chlorine for hydroxyl | -13.6 |
| CC(C)c1cc([N+](=O)[O-])n[nH]1 + nitric acid, O[N+](=O)[O-] → CC(C)c1[nH]nc([N+](=O)[O-])c1[N+](=O)[O-] + water, O | nitration of the aromatic ring with nitric acid | -85.6 |
| CC(C)c1cc([N+](=O)[O-])n[nH]1 + methane, C → ethane, CC + CCc1cc([N+](=O)[O-])n[nH]1 | exchange of groups with methane | 17.5 |
| CC(C)c1cc([N+](=O)[O-])n[nH]1 + chlorine, ClCl → CC(C)c1[nH]nc([N+](=O)[O-])c1Cl + hydrogen chloride, Cl | chlorination of the aromatic ring | -94.9 |
| CC(C)c1cc([N+](=O)[O-])n[nH]1 + chlorine, ClCl → CC(CCl)c1cc([N+](=O)[O-])n[nH]1 + hydrogen chloride, Cl | chlorination of a saturated carbon | -120.6 |
| CC(C)c1cc([N+](=O)[O-])n[nH]1 + chlorine, ClCl → CC(C)(Cl)c1cc([N+](=O)[O-])n[nH]1 + hydrogen chloride, Cl | chlorination of a saturated carbon | -130.9 |
| CC(C)c1cc([N+](=O)[O-])n[nH]1 + 3 hydrogen, [H][H] → CC(C)c1cc(N)n[nH]1 + 2 water, O | reduction of the nitro group with hydrogen | -472.2 |